Proton affinities of CC(=O)CCC(=O)OO (calculated, gas phase, 298.15 K, ±2 kJ/mol)

{"ion_formed": "CC(=[OH+])CCC(=O)OO", "atom": "O", "proton_affinity_kj_per_mol": 857.0}